**Computed electron affinities of radicals (isolated molecules, 298.15 K, ±0.5 kcal/mol)**

radical,anion,electron affinity (kcal/mol)
C=CC(C[NH])OC=COC(F)(F)F,C=CC(C[NH-])OC=COC(F)(F)F,30.2
C=CC(C[O])OC=CC(C)C,C=CC(C[O-])OC=CC(C)C,52.4